## Conformers (calculated, isolated molecules, atoms numbered as in the SMILES, hydrogens last, ±0.4 kJ/mol)

### N/C=C/C=C\Oc1ccccc1

conformer	shape	relative energy (kJ/mol)
1	H13-N1-C2-C3 18°; C2-C3-C4-C5 178°; C4-C5-O6-C7 149°; C5-O6-C7-C8 157°	0.0
2	H13-N1-C2-C3 -151°; C2-C3-C4-C5 179°; C4-C5-O6-C7 147°; C5-O6-C7-C8 156°	0.1

### N/C=C\C=C/Oc1ccccc1

conformer	shape	relative energy (kJ/mol)
1	H13-N1-C2-C3 23°; C2-C3-C4-C5 -176°; C4-C5-O6-C7 -152°; C5-O6-C7-C8 -154°	0.0
2	H13-N1-C2-C3 155°; C2-C3-C4-C5 -179°; C4-C5-O6-C7 149°; C5-O6-C7-C8 156°	0.3
3	H13-N1-C2-C3 164°; C2-C3-C4-C5 -36°; C4-C5-O6-C7 -144°; C5-O6-C7-C8 30°	2.0
4	H13-N1-C2-C3 -30°; C2-C3-C4-C5 32°; C4-C5-O6-C7 -159°; C5-O6-C7-C8 -151°	2.0